Enthalpies of homolysis, computed (gas phase, 298.15 K, from a machine-learned potential, ±0.4 kcal/mol)

C=NCC=O

| bond | radicals formed | enthalpy of homolysis (kcal/mol) |
| --- | --- | --- |
| C-H | [CH]=NCC=O + hydrogen atom, [H] | 97.8 |
| C-H | C=NC[C]=O + hydrogen atom, [H] | 90.1 |
| C-H | C=N[CH]C=O + hydrogen atom, [H] | 80.6 |
| C-C | [CH2]N=C + formyl radical, [CH]=O | 69.9 |
| C-N | C=[N] + [CH2]C=O | 65.0 |

CC#CCOC=O

| bond | radicals formed | enthalpy of homolysis (kcal/mol) |
| --- | --- | --- |
| C-C | methyl radical, [CH3] + [C]#CCOC=O | 126.9 |
| C-C | [C]#CC + [CH2]OC=O | 121.1 |
| C-O | CC#CC[O] + formyl radical, [CH]=O | 99.8 |
| C-H | CC#CCO[C]=O + hydrogen atom, [H] | 99.0 |
| C-H | [CH2]C#CCOC=O + hydrogen atom, [H] | 91.5 |
| C-H | CC#C[CH]OC=O + hydrogen atom, [H] | 87.5 |
| C-O | [CH2]C#CC + [O]C=O | 77.3 |

FC1CNCCO1

| bond | radicals formed | enthalpy of homolysis (kcal/mol) |
| --- | --- | --- |
| C-F | fluorine atom, [F] + [CH]1CNCCO1 | 116.7 |
| C-H | F[C]1CNCCO1 + hydrogen atom, [H] | 97.3 |
| C-H | FC1CNC[CH]O1 + hydrogen atom, [H] | 95.6 |
| N-H | FC1C[N]CCO1 + hydrogen atom, [H] | 93.9 |
| C-H | FC1CN[CH]CO1 + hydrogen atom, [H] | 93.0 |
| C-H | FC1[CH]NCCO1 + hydrogen atom, [H] | 92.6 |